## Computed bonds broken and formed (isolated molecules, 298.15 K, bond dissociation enthalpies in kcal/mol, ±0.6 kcal/mol)

C=C=CCc1ccc(OC)cc1 + [H][H] -> C=C=C + COc1ccc(C)cc1: ΔH -8.5 kcal/mol
  broken: C-C in C=C=CCc1ccc(OC)cc1 66.9, H-H in [H][H] 104.1
  formed: C-H in C=C=C 90.6, C-H in COc1ccc(C)cc1 88.9

ON=Cc1ccnc2ncncc12 + CCl -> Cc1ccnc2ncncc12 + ON=CCl: ΔH -0.5 kcal/mol
  broken: C-C in ON=Cc1ccnc2ncncc12 109.8, C-Cl in CCl 83.6
  formed: C-C in Cc1ccnc2ncncc12 104.1, C-Cl in ON=CCl 89.8

COS(=O)(=O)OCOC(F)(F)F + S -> FC(F)(F)OCS + COS(=O)(=O)O: ΔH -2.7 kcal/mol
  broken: C-O in COS(=O)(=O)OCOC(F)(F)F 88.7, S-H in S 90.9
  formed: C-S in FC(F)(F)OCS 73.4, O-H in COS(=O)(=O)O 108.9